Electron affinities of radicals (calculated, gas phase, 298.15 K, from a machine-learned potential, ±0.02 eV)

radical: anion; electron affinity (eV)
FC(F)(F)CC=CC[S]: FC(F)(F)CC=CC[S-]; 2.356
Cc1ccc([O])nc1: Cc1ccc([O-])nc1; 2.557
[S]c1nccnn1: [S-]c1nccnn1; 3.096